**Conformers of CC(=O)N[C@H]1C[C@H]2CCCCC[C@@H]21 (calculated, isolated molecules, atoms numbered as in the SMILES, hydrogens last, ±0.1 kcal/mol)**

conformer: shape | ΔE (kcal/mol)
1: C1-C2-N4-C5 179°; C2-N4-C5-C6 169° | 0.00
2: C1-C2-N4-C5 177°; C2-N4-C5-C6 151° | 0.13
3: C1-C2-N4-C5 -179°; C2-N4-C5-C6 121° | 0.20
4: C1-C2-N4-C5 -180°; C2-N4-C5-C6 -54° | 0.82
5: C1-C2-N4-C5 -8°; C2-N4-C5-C6 165° | 1.77